Geometry and vibrations, computed (gas phase, Å, at the energy minimum)

C#CC(=S)CC(F)(F)F, C5H3F3S:

12
C#CC(=S)CC(F)(F)F
C -2.460 1.079 0.365
C -1.669 0.260 -0.040
C -0.726 -0.707 -0.484
S -1.039 -1.685 -1.745
C 0.574 -0.782 0.285
C 1.519 0.352 -0.045
F 1.022 1.543 0.296
F 2.670 0.193 0.616
F 1.805 0.396 -1.347
H -3.165 1.798 0.704
H 0.384 -0.736 1.357
H 1.085 -1.709 0.039

Vibrational wavenumbers, cm⁻¹: 25, 72, 115, 163, 254, 281, 350, 393, 521, 537, 542, 551, 639, 675, 682, 783, 856, 927, 1078, 1174, 1195, 1257, 1290, 1334, 1376, 1469, 2138, 3080, 3154, 3457
Zero-point energy: 181.6 kJ/mol
Entropy at 298.15 K (vibrations below 60 cm^-1 counted as 60): 395.3 J/(mol K)
Rotational constants (GHz): 1.989, 1.024, 0.780

C#CC(=S)CC=C, C6H6S:

13
C#CC(=S)CC=C
C -1.570 -1.932 -1.570
C -1.473 -1.129 -0.672
C -1.310 -0.195 0.393
S -2.565 0.686 0.938
C 0.088 -0.084 0.956
C 1.060 0.409 -0.078
C 1.748 1.541 0.048
H -1.684 -2.631 -2.361
H 0.065 0.587 1.812
H 0.388 -1.080 1.293
H 1.177 -0.204 -0.964
H 2.438 1.864 -0.717
H 1.638 2.170 0.922

Vibrational wavenumbers, cm⁻¹: 47, 79, 142, 198, 288, 344, 407, 522, 574, 605, 633, 677, 768, 915, 943, 946, 1019, 1071, 1179, 1202, 1273, 1319, 1330, 1456, 1473, 1691, 2136, 3026, 3121, 3147, 3167, 3241, 3457
Zero-point energy: 253.6 kJ/mol
Entropy at 298.15 K (vibrations below 60 cm^-1 counted as 60): 371.3 J/(mol K)
Rotational constants (GHz): 2.688, 1.643, 1.110

C#CC(=S)CCCl, C5H5ClS:

12
C#CC(=S)CCCl
C -1.349 -1.038 1.933
C -0.318 -0.733 1.380
C 0.872 -0.370 0.684
S 2.287 -0.203 1.466
C 0.722 -0.164 -0.803
C -0.359 0.841 -1.158
Cl 0.035 2.463 -0.527
H -2.237 -1.308 2.450
H 1.682 0.140 -1.213
H 0.436 -1.122 -1.248
H -0.454 0.934 -2.234
H -1.317 0.561 -0.729

Vibrational wavenumbers, cm⁻¹: 34, 79, 147, 218, 255, 342, 391, 520, 589, 638, 672, 678, 700, 909, 949, 1036, 1125, 1188, 1220, 1276, 1335, 1374, 1465, 1489, 2135, 3030, 3097, 3126, 3161, 3455
Zero-point energy: 219.1 kJ/mol
Entropy at 298.15 K (vibrations below 60 cm^-1 counted as 60): 375.3 J/(mol K)
Rotational constants (GHz): 2.219, 1.247, 0.983

C#CC(=S)CNC(C)=O, C6H7NOS:

16
C#CC(=S)CNC(C)=O
C 2.532 1.137 -0.231
C 1.498 1.341 -0.822
C 0.258 1.561 -1.485
S 0.166 2.392 -2.881
C -0.970 0.997 -0.796
N -0.773 -0.345 -0.313
C -0.601 -0.609 1.016
C -0.355 -2.057 1.356
O -0.677 0.256 1.867
H 3.451 0.979 0.278
H -1.809 1.054 -1.485
H -1.180 1.611 0.082
H -0.624 -1.084 -0.975
H 0.407 -2.106 2.128
H -1.274 -2.477 1.763
H -0.048 -2.650 0.497

Vibrational wavenumbers, cm⁻¹: 28, 31, 48, 74, 148, 219, 238, 318, 325, 437, 460, 514, 566, 624, 635, 649, 681, 740, 864, 996, 1026, 1058, 1126, 1179, 1204, 1266, 1308, 1376, 1406, 1464, 1478, 1497, 1550, 1758, 2138, 3057, 3058, 3125, 3136, 3158, 3456, 3657
Zero-point energy: 311.5 kJ/mol
Entropy at 298.15 K (vibrations below 60 cm^-1 counted as 60): 428.1 J/(mol K)
Rotational constants (GHz): 2.615, 0.772, 0.674

C#CC(=S)C[SiH3], C4H6SSi:

12
C#CC(=S)C[SiH3]
C -1.339 0.155 2.398
C -0.434 0.422 1.643
C 0.629 0.700 0.731
S 1.377 2.151 0.743
C 0.951 -0.386 -0.241
Si -0.243 -0.347 -1.707
H -2.133 -0.054 3.071
H 0.862 -1.365 0.234
H 1.961 -0.251 -0.624
H -0.125 0.953 -2.389
H 0.117 -1.438 -2.631
H -1.623 -0.538 -1.227

Vibrational wavenumbers, cm⁻¹: 47, 114, 127, 176, 268, 347, 514, 530, 567, 577, 631, 677, 737, 762, 852, 931, 961, 967, 1055, 1156, 1191, 1289, 1447, 2138, 2259, 2269, 2274, 3050, 3125, 3459
Zero-point energy: 206.3 kJ/mol
Entropy at 298.15 K (vibrations below 60 cm^-1 counted as 60): 370.7 J/(mol K)
Rotational constants (GHz): 2.694, 1.727, 1.170

C#CCC(=S)CC, C6H8S:

15
C#CCC(=S)CC
C 2.721 -0.045 -0.151
C 1.708 0.606 -0.148
C 0.470 1.383 -0.160
C -0.692 0.665 -0.823
S -1.690 1.463 -1.821
C -0.880 -0.780 -0.463
C -1.047 -0.987 1.043
H 3.620 -0.610 -0.155
H 0.178 1.599 0.872
H 0.625 2.339 -0.656
H 0.005 -1.325 -0.801
H -1.743 -1.162 -1.002
H -1.214 -2.042 1.255
H -1.903 -0.427 1.419
H -0.158 -0.676 1.590

Vibrational wavenumbers, cm⁻¹: 54, 72, 149, 217, 258, 325, 344, 369, 458, 565, 648, 661, 716, 806, 905, 958, 989, 1055, 1072, 1182, 1217, 1255, 1293, 1330, 1389, 1412, 1459, 1482, 1510, 1514, 2177, 3032, 3041, 3045, 3113, 3115, 3126, 3133, 3463
Zero-point energy: 316.5 kJ/mol
Entropy at 298.15 K (vibrations below 60 cm^-1 counted as 60): 378.0 J/(mol K)
Rotational constants (GHz): 2.935, 1.535, 1.131